**Calculated enthalpies of isomers (gas phase, 298.15 K, from a machine-learned potential, ±0.3 kcal/mol)**

**C3H8N2OS**

isomer: ΔH relative to the lowest isomer listed (kcal/mol)
- CNC(=O)[C@H](N)S: 4.8
- NCSC(=O)CN: 13.0
- NCSCC(N)=O: 2.6
- COCNC(N)=S: 15.3
- C[S@](=O)CC(=N)N: 25.2
- C/N=N/C[S@](C)=O: 65.4
- NCNC(=O)CS: 3.8
- NN[C@H]1COSC1: 59.0
- CNC(=O)NCS: 0.0
- NCC[C@H](S)N=O: 68.3
- ON[C@H]1CCNS1: 61.0
- NC(=O)CNCS: 5.9

**C8H6N2OS**

- C(=N\c1ccsn1)/c1ccco1: 0.0
- C(=N/c1ccsn1)/c1ccco1: 3.9